Calculated enthalpies of isomers (isolated molecules, 298.15 K, ±0.009 eV):

C7H10O3

isomer: ΔH relative to the lowest isomer listed (eV)
CC(=O)OC/C=C/[C@@H]1CO1: 0.000
CC(=O)OC/C=C\[C@@H]1CO1: 0.033

C8H11ClO2

O=C/C(=C\O)[C@@H]1CCC[C@@H]1Cl: 0.000
O=C/C(=C\O)[C@@H]1CCC[C@H]1Cl: 0.001
O=C/C(=C/O)[C@@H]1CCC[C@H]1Cl: 0.092
O=C/C(=C/O)[C@@H]1CCC[C@@H]1Cl: 0.103

C9H16FNO

CO/C(CC1CCC1)=N/CCF: 0.000
CO/C(CC1CCC1)=N\CCF: 0.170